Bond dissociation enthalpies (computed, gas phase, 298.15 K, ±0.5 kcal/mol)

CC(=O)CC(C)(C)C#N:

bond: radicals formed | bond dissociation enthalpy (kcal/mol)
C-C: C[C](C)CC(C)=O + [C]#N | 116.1
C-H: [CH2]C(C)(C#N)CC(C)=O + [H] | 103.2
C-H: [CH2]C(=O)CC(C)(C)C#N + [H] | 95.6
C-H: CC(=O)[CH]C(C)(C)C#N + [H] | 93.7
C-C: [CH3] + CC(C)(C#N)C[C]=O | 84.7
C-C: C[C]=O + [CH2]C(C)(C)C#N | 83.7
C-C: C[C](C#N)CC(C)=O + [CH3] | 79.0
C-C: [CH2]C(C)=O + C[C](C)C#N | 72.3

C=CCC(C)S(C)(=O)=O:

C-H: [CH]=CCC(C)S(C)(=O)=O + [H] | 111.5
C-H: C=[C]CC(C)S(C)(=O)=O + [H] | 108.1
C-H: [CH2]S(=O)(=O)C(C)CC=C + [H] | 104.3
C-H: [CH2]C(CC=C)S(C)(=O)=O + [H] | 101.3
C-C: [CH]=C + [CH2]C(C)S(C)(=O)=O | 99.6
C-H: C=CC[C](C)S(C)(=O)=O + [H] | 96.9
C-C: C=CC[CH]S(C)(=O)=O + [CH3] | 90.4
C-H: C=C[CH]C(C)S(C)(=O)=O + [H] | 84.4
C-C: [CH2]C=C + C[CH]S(C)(=O)=O | 75.3
C-S: C=CC[CH]C + C[S](=O)=O | 71.7
C-S: C=CCC(C)[S](=O)=O + [CH3] | 70.5